Calculated reaction enthalpies from bond strengths (gas phase, 298.15 K, bond dissociation enthalpies in kcal/mol, machine-learned potential, ±0.5 kcal/mol)

Nc1cnc([N+](=O)[O-])cn1 + OO → NO + O=[N+]([O-])c1cnc(O)cn1: ΔH -21.0 kcal/mol
  broken: N-C in Nc1cnc([N+](=O)[O-])cn1 108.8, O-O in OO 50.1
  formed: N-O in NO 63.6, C-O in O=[N+]([O-])c1cnc(O)cn1 116.3

O=C(O)c1cnccn1 + F → O=C(O)F + c1cnccn1: ΔH 7.7 kcal/mol
  broken: C-C in O=C(O)c1cnccn1 100.5, F-H in F 136.3
  formed: C-F in O=C(O)F 121.6, C-H in c1cnccn1 107.5

O=Cc1cnc(C2CC2)cn1 + OO → O=CO + Oc1cnc(C2CC2)cn1: ΔH -78.8 kcal/mol
  broken: C-C in O=Cc1cnc(C2CC2)cn1 94.2, O-O in OO 50.1
  formed: C-O in O=CO 109.2, C-O in Oc1cnc(C2CC2)cn1 113.9